**Conformers, calculated (isolated molecules, atoms numbered as in the SMILES, hydrogens last, machine-learned potential, ±0.004 eV)**

**C=Cc1nccnc1CO**

{"conformer": "1", "shape": "C1-C2-C3-N4 0°; N7-C8-C9-O10 1°; C8-C9-O10-H18 -1°; hydrogen bond O10-H···N7 1.97 Å", "energy_above_the_lowest_ev": 0.000}
{"conformer": "2", "shape": "C1-C2-C3-N4 165°; N7-C8-C9-O10 11°; C8-C9-O10-H18 -11°; hydrogen bond O10-H···N7 1.96 Å", "energy_above_the_lowest_ev": 0.073}
{"conformer": "3", "shape": "C1-C2-C3-N4 7°; N7-C8-C9-O10 114°; C8-C9-O10-H18 -172°", "energy_above_the_lowest_ev": 0.153}

18
C=Cc1nccnc1CO conformer 1, 0.000 eV
C -0.752 -1.603 -2.411
C -0.593 -1.348 -1.109
C -0.062 -0.079 -0.594
N 0.274 0.871 -1.471
C 0.755 2.011 -0.981
C 0.908 2.219 0.381
N 0.573 1.277 1.265
C 0.091 0.135 0.789
C -0.275 -0.905 1.823
O -0.042 -0.451 3.127
H -1.146 -2.551 -2.742
H -0.489 -0.863 -3.153
H -0.861 -2.100 -0.380
H 1.026 2.778 -1.694
H 1.300 3.148 0.771
H 0.307 -1.813 1.637
H -1.331 -1.168 1.707
H 0.319 0.442 3.036

18
C=Cc1nccnc1CO conformer 2, 0.073 eV
C 0.528 0.589 2.571
C 0.434 -0.541 1.862
C 0.250 -0.710 0.415
N 0.511 -1.951 -0.018
C 0.379 -2.201 -1.318
C -0.033 -1.224 -2.207
N -0.326 0.007 -1.787
C -0.190 0.279 -0.493
C -0.559 1.692 -0.109
O -1.198 2.369 -1.156
H 0.479 1.575 2.140
H 0.685 0.533 3.638
H 0.534 -1.490 2.372
H 0.598 -3.206 -1.651
H -0.144 -1.427 -3.263
H 0.353 2.226 0.180
H -1.217 1.670 0.763
H -1.084 1.811 -1.938

18
C=Cc1nccnc1CO conformer 3, 0.153 eV
C -2.529 -0.348 -1.279
C -1.201 -0.298 -1.148
C -0.531 0.003 0.125
N -1.288 0.089 1.226
C -0.668 0.371 2.367
C 0.704 0.577 2.429
N 1.470 0.498 1.342
C 0.859 0.209 0.192
C 1.740 0.132 -1.021
O 1.742 -1.213 -1.491
H -3.175 -0.171 -0.431
H -2.980 -0.574 -2.233
H -0.562 -0.496 -1.996
H -1.280 0.437 3.257
H 1.194 0.810 3.364
H 2.737 0.450 -0.718
H 1.371 0.809 -1.799
H 2.398 -1.285 -2.186

**C=Cc1nccnc1OCC**

{"conformer": "1", "shape": "C1-C2-C3-N4 0°; N7-C8-O9-C10 1°; C8-O9-C10-C11 180°", "energy_above_the_lowest_ev": 0.000}
{"conformer": "2", "shape": "C1-C2-C3-N4 0°; N7-C8-O9-C10 -2°; C8-O9-C10-C11 -81°", "energy_above_the_lowest_ev": 0.021}
{"conformer": "3", "shape": "C1-C2-C3-N4 -180°; N7-C8-O9-C10 0°; C8-O9-C10-C11 180°", "energy_above_the_lowest_ev": 0.026}
{"conformer": "4", "shape": "C1-C2-C3-N4 179°; N7-C8-O9-C10 1°; C8-O9-C10-C11 81°", "energy_above_the_lowest_ev": 0.051}

**C=Cc1ncn(C(=O)OC(=O)Nc2cnoc2)n1**

{"conformer": "1", "shape": "C1-C2-C3-N4 0°; C5-N6-C7-O8 -180°; N6-C7-O9-C10 -180°; C7-O9-C10-O11 180°; O9-C10-N12-C13 -180°; hydrogen bond N12-H···O8 1.85 Å", "energy_above_the_lowest_ev": 0.000}
{"conformer": "2", "shape": "C1-C2-C3-N4 -179°; C5-N6-C7-O8 -180°; N6-C7-O9-C10 180°; C7-O9-C10-O11 180°; O9-C10-N12-C13 -180°; hydrogen bond N12-H···O8 1.85 Å", "energy_above_the_lowest_ev": 0.057}
{"conformer": "3", "shape": "C1-C2-C3-N4 0°; C5-N6-C7-O8 0°; N6-C7-O9-C10 -180°; C7-O9-C10-O11 180°; O9-C10-N12-C13 180°; hydrogen bond N12-H···O8 1.83 Å", "energy_above_the_lowest_ev": 0.071}
{"conformer": "4", "shape": "C1-C2-C3-N4 179°; C5-N6-C7-O8 0°; N6-C7-O9-C10 179°; C7-O9-C10-O11 179°; O9-C10-N12-C13 -180°; hydrogen bond N12-H···O8 1.85 Å", "energy_above_the_lowest_ev": 0.072}
{"conformer": "5", "shape": "C1-C2-C3-N4 0°; C5-N6-C7-O8 0°; N6-C7-O9-C10 -180°; C7-O9-C10-O11 0°; O9-C10-N12-C13 180°", "energy_above_the_lowest_ev": 0.096}

**C=Cc1ncn([Si](C)(C)C)n1**

{"conformer": "1", "shape": "C1-C2-C3-N4 0°; C5-N6-Si7-C8 1°", "energy_above_the_lowest_ev": 0.000}
{"conformer": "2", "shape": "C1-C2-C3-N4 180°; C5-N6-Si7-C8 -3°", "energy_above_the_lowest_ev": 0.048}
{"conformer": "3", "shape": "C1-C2-C3-N4 0°; C5-N6-Si7-C8 180°", "energy_above_the_lowest_ev": 0.065}